Bonds broken and formed, calculated (gas phase, 298.15 K, bond dissociation enthalpies in kcal/mol, machine-learned potential, ±0.6 kcal/mol)

CCc1ncccc1S(C)(=O)=O + OO (hydrogen peroxide) -> CCc1ncccc1O + CS(=O)(=O)O
Broken: C-S in CCc1ncccc1S(C)(=O)=O 80.9, O-O in OO (hydrogen peroxide) 50.1
Formed: C-O in CCc1ncccc1O 110.6, S-O in CS(=O)(=O)O 90.4
ΔH = 131.0 - 201.0 = -70.0 kcal/mol